**Calculated proton affinities (gas phase, 298.15 K, ±0.5 kcal/mol)**

COC(=O)C(C)(C)CCN:

ion formed: atom | proton affinity (kcal/mol)
COC(=O)C(C)(C)CC[NH3+]: N | 232.9

COC(=O)C(C)(C)CCl:

COC(=[OH+])C(C)(C)CCl: O | 195.3
C[OH+]C(=O)C(C)(C)CCl: O | 184.4

COC(=O)C(C)(C)CN:

COC(=O)C(C)(C)C[NH3+]: N | 228.4